Reaction enthalpies from bond strengths (calculated, isolated molecules, 298.15 K, bond dissociation enthalpies in kJ/mol, ±2 kJ/mol)

CC(=O)N1CC(Br)CC1=O + N -> CC(N)=O + O=C1CC(Br)CN1: ΔH 4 kJ/mol
  broken: C-N in CC(=O)N1CC(Br)CC1=O 418, N-H in N 449
  formed: C-N in CC(N)=O 410, N-H in O=C1CC(Br)CN1 453